Distorted molecules: calculated positions (Å) and forces (meV/Å, ±9); atoms in the order of the SMILES, hydrogens last

CC(=O)C/C=C\c1cccc(CC(C)=O)c1

Energy above the relaxed shape: 9072 meV

32
positions, forces
C -1.593 1.173 -2.839 -2621 246 69
C -1.265 -0.236 -2.402 -249 1061 2023
O -2.117 -0.916 -1.845 1338 -69 -861
C 0.309 -0.612 -2.487 -2946 8532 -1778
C 0.401 -1.925 -2.394 4021 -5169 6968
C 0.933 -2.426 -1.181 331 -1414 -2634
C 1.213 -1.905 0.116 -2018 2941 3238
C 2.363 -2.108 1.083 -219 -8155 -14653
C 2.702 -1.374 1.985 -3539 6326 5701
C 1.546 -0.435 2.308 15757 -1577 10979
C 0.505 -0.184 1.829 -12103 107 -10078
C -0.486 0.866 2.194 91 -5444 -55
C -0.785 1.920 1.343 2474 1427 -7810
C -1.609 3.011 1.953 -4634 -803 -4875
O -0.289 1.838 0.054 -3086 1254 6531
C 0.200 -1.080 0.619 7382 483 4113
H -2.781 1.382 -2.616 2871 -743 -916
H -1.100 1.923 -2.136 86 -903 -1608
H -1.385 1.100 -3.964 -122 1294 1548
H 0.581 -0.134 -3.466 37 -641 535
H 0.845 0.037 -1.705 -952 -1168 -849
H 0.169 -2.693 -3.005 -690 -1640 -2644
H 1.302 -3.410 -1.297 -87 -1484 -44
H 3.129 -2.778 0.345 -1403 1048 2880
H 3.472 -1.546 2.613 2395 136 1850
H 1.805 0.030 3.334 -336 55 -1504
H -0.209 1.094 3.126 655 1794 3755
H -1.360 0.226 2.337 -790 497 63
H -1.100 3.554 2.669 893 1191 1340
H -2.042 3.654 0.974 1361 -1210 2943
H -2.602 2.498 2.383 2305 1137 -591
H -0.624 -0.942 0.180 -6205 892 -3636

CC/C=C/C(=O)OCOc1ccccc1

Energy above the relaxed shape: 7106 meV

29
positions, forces
C 1.174 -0.536 -4.455 870 -3895 11915
C 2.549 -0.776 -3.676 -4155 -4822 1352
C 2.413 -0.930 -2.114 2172 -2540 -3651
C 1.290 -1.042 -1.446 1272 202 1285
C 1.508 -1.292 -0.047 -6355 -1125 2355
O 2.337 -1.627 0.672 6111 -658 1566
O 0.228 -1.375 0.576 -3548 1311 -1472
C -0.087 -1.530 2.043 10986 858 -3881
O 0.065 -0.413 2.708 -410 6190 2328
C -0.880 0.657 2.618 -3371 -1049 -3330
C -0.915 1.807 3.360 -2263 -268 -2864
C -1.953 2.871 3.146 3516 -1527 3735
C -3.038 2.525 2.481 -172 -1290 -1799
C -3.042 1.324 1.681 -6737 4371 -1298
C -2.026 0.556 1.580 5112 -2924 3151
H 0.682 -1.494 -4.304 -782 245 367
H 0.719 0.249 -4.027 -1968 2744 761
H 1.412 -0.575 -5.305 2863 746 -12458
H 3.146 0.000 -3.654 3483 3773 -1279
H 2.981 -1.778 -4.077 -173 2004 699
H 3.398 -1.409 -1.737 -1658 1666 272
H 0.276 -1.055 -1.711 -929 607 -824
H 0.975 -1.969 2.219 -2512 -1057 997
H -0.972 -1.838 2.188 -6152 -3664 189
H -0.020 1.883 3.790 3104 1376 2824
H -1.880 3.710 3.888 -167 -561 -1321
H -3.797 3.214 2.358 -1676 1058 -46
H -4.086 1.222 0.993 3191 -100 1816
H -2.137 -0.303 1.021 347 -1672 -1389